Bonds broken and formed (computed, gas phase, 298.15 K, bond dissociation enthalpies in kcal/mol, ±0.6 kcal/mol)

Nc1nc(=O)[nH]cc1-c1ccco1 + ClCl -> Nc1nc(=O)[nH]cc1-c1cc(Cl)co1 + Cl: ΔH -25.7 kcal/mol
  broken: C-H in Nc1nc(=O)[nH]cc1-c1ccco1 119.9, Cl-Cl in ClCl 57.8
  formed: C-Cl in Nc1nc(=O)[nH]cc1-c1cc(Cl)co1 100.4, H-Cl in Cl 103.0

COC(=O)c1cnc(N)nc1 + [H][H] -> COC(=O)c1cncnc1 + N: ΔH 1.3 kcal/mol
  broken: C-N in COC(=O)c1cnc(N)nc1 113.6, H-H in [H][H] 104.1
  formed: C-H in COC(=O)c1cncnc1 109.2, N-H in N 107.2